# Conformers of CC(C)(C)CSCCl, computed (isolated molecules, atoms numbered as in the SMILES, hydrogens last, from a machine-learned potential, ±0.1 kcal/mol)

conformer	shape	energy above the lowest (kcal/mol)
1	C1-C2-C5-S6 60°; C2-C5-S6-C7 -95°; C5-S6-C7-Cl8 -67°	0.00
2	C1-C2-C5-S6 -62°; C2-C5-S6-C7 177°; C5-S6-C7-Cl8 69°	0.23
3	C1-C2-C5-S6 -60°; C2-C5-S6-C7 98°; C5-S6-C7-Cl8 178°	2.90
4	C1-C2-C5-S6 180°; C2-C5-S6-C7 -180°; C5-S6-C7-Cl8 -179°	3.30